Calculated conformers (isolated molecules, atoms numbered as in the SMILES, hydrogens last, from a machine-learned potential, ±0.1 kcal/mol)

CN(C)[C@@H](N)[C@]1(Br)CC[C@@H](CO)[C@](S)(C(F)(F)F)[C@H](S(C)(=O)=O)C1:

conformer	shape	relative energy (kcal/mol)
1	C1-N2-C4-N5 94°; N2-C4-N5-H32 75°; N2-C4-C6-Br7 180°; C9-C10-C11-O12 -67°; C10-C11-O12-H41 -79°	0.00
2	C1-N2-C4-N5 -31°; N2-C4-N5-H32 75°; N2-C4-C6-Br7 63°; C9-C10-C11-O12 43°; C10-C11-O12-H41 87°	1.85
3	C1-N2-C4-N5 -22°; N2-C4-N5-H32 178°; N2-C4-C6-Br7 176°; C9-C10-C11-O12 -67°; C10-C11-O12-H41 -75°	2.85
4	C1-N2-C4-N5 102°; N2-C4-N5-H32 -169°; N2-C4-C6-Br7 178°; C9-C10-C11-O12 -49°; C10-C11-O12-H41 -78°	3.22

CN(C)[C@@H](N)C1(Br)CCC1:

conformer	shape	relative energy (kcal/mol)
1	C1-N2-C4-N5 -58°; N2-C4-N5-H18 -52°; N2-C4-C6-Br7 -84°	0.00
2	C1-N2-C4-N5 63°; N2-C4-N5-H18 -68°; N2-C4-C6-Br7 -54°	0.31
3	C1-N2-C4-N5 -58°; N2-C4-N5-H18 -154°; N2-C4-C6-Br7 -86°	1.14
4	C1-N2-C4-N5 64°; N2-C4-N5-H18 -68°; N2-C4-C6-Br7 46°	1.32
5	C1-N2-C4-N5 -33°; N2-C4-N5-H18 -179°; N2-C4-C6-Br7 168°	1.57

CN(C)[C@@H](N)C[C@]1(B(O)O)CC[C@@H](B(O)O)S1:

conformer	shape	relative energy (kcal/mol)
1	C1-N2-C4-N5 79°; N2-C4-N5-H25 -147°; N2-C4-C6-C7 49°; C4-C6-C7-B8 -46°; C6-C7-B8-O9 -85°	0.00
2	C1-N2-C4-N5 -53°; N2-C4-N5-H25 -158°; N2-C4-C6-C7 70°; C4-C6-C7-B8 68°; C6-C7-B8-O9 -13°; hydrogen bond O10-H···O15 1.93 Å	5.08
3	C1-N2-C4-N5 -71°; N2-C4-N5-H25 73°; N2-C4-C6-C7 179°; C4-C6-C7-B8 71°; C6-C7-B8-O9 41°	6.40
4	C1-N2-C4-N5 -59°; N2-C4-N5-H25 99°; N2-C4-C6-C7 168°; C4-C6-C7-B8 72°; C6-C7-B8-O9 -139°	9.15

CN(C)[C@@H](N)C[C@]1(B(O)O)CC[C@H](B(O)O)S1:

conformer	shape	relative energy (kcal/mol)
1	C1-N2-C4-N5 91°; N2-C4-N5-H25 -61°; N2-C4-C6-C7 45°; C4-C6-C7-B8 -49°; C6-C7-B8-O9 146°	0.00
2	C1-N2-C4-N5 85°; N2-C4-N5-H25 -60°; N2-C4-C6-C7 48°; C4-C6-C7-B8 -47°; C6-C7-B8-O9 -83°	0.09
3	C1-N2-C4-N5 -43°; N2-C4-N5-H25 -147°; N2-C4-C6-C7 49°; C4-C6-C7-B8 -44°; C6-C7-B8-O9 135°	3.06
4	C1-N2-C4-N5 -71°; N2-C4-N5-H25 -47°; N2-C4-C6-C7 177°; C4-C6-C7-B8 70°; C6-C7-B8-O9 -142°	6.53

CN(C)[C@@H](N)c1cccnc1:

conformer	shape	relative energy (kcal/mol)
1	C1-N2-C4-N5 -67°; N2-C4-N5-H19 -58°; N2-C4-C6-C7 -86°	0.00
2	C1-N2-C4-N5 68°; N2-C4-N5-H19 60°; N2-C4-C6-C7 -147°	0.48
3	C1-N2-C4-N5 -66°; N2-C4-N5-H19 -178°; N2-C4-C6-C7 91°	0.56
4	C1-N2-C4-N5 58°; N2-C4-N5-H19 66°; N2-C4-C6-C7 -53°	0.90
5	C1-N2-C4-N5 58°; N2-C4-N5-H19 66°; N2-C4-C6-C7 132°	1.37

CN(C)[C@@H](N)c1cnn[nH]1:

conformer	shape	relative energy (kcal/mol)
1	C1-N2-C4-N5 -68°; N2-C4-N5-H18 -169°; N2-C4-C6-C7 84°	0.00
2	C1-N2-C4-N5 69°; N2-C4-N5-H18 88°; N2-C4-C6-C7 -149°	0.28
3	C1-N2-C4-N5 174°; N2-C4-N5-H18 67°; N2-C4-C6-C7 143°	1.58
4	C1-N2-C4-N5 -72°; N2-C4-N5-H18 60°; N2-C4-C6-C7 31°	1.92
5	C1-N2-C4-N5 171°; N2-C4-N5-H18 57°; N2-C4-C6-C7 147°	2.26